Calculated proton affinities (isolated molecules, 298.15 K, from a machine-learned potential, ±0.6 kcal/mol)

**CN(CCC#N)C(=O)CC1CC1**

ion formed	atom	proton affinity (kcal/mol)
CN(CCC#N)C(=[OH+])CC1CC1	O	220.5
CN(CCC#[NH+])C(=O)CC1CC1	N	192.6

**CN(CCC#N)C(=O)Cc1ccc([N+](=O)[O-])cc1**

ion formed	atom	proton affinity (kcal/mol)
CN(CCC#N)C(=[OH+])Cc1ccc([N+](=O)[O-])cc1	O	213.7
CN(CCC#[NH+])C(=O)Cc1ccc([N+](=O)[O-])cc1	N	188.9

**CN(CCCO)C(=O)CC(C)(C)C**

ion formed	atom	proton affinity (kcal/mol)
CN(CCCO)C(=[OH+])CC(C)(C)C	O	231.3